# Calculated enthalpies of isomers (isolated molecules, 298.15 K)

## C5H7NO2 (±0.8 kJ/mol)

isomer: enthalpy above the lowest of these (kJ/mol)
N#CC/C=C/C(O)O: 0.0
N#CC/C=C\C(O)O: 10.1

## C8H11FO2 (±2 kJ/mol)

CC(=O)[C@H]1C[C@H](F)CCC1=O: 0.0
CC(=O)[C@H]1CC[C@H](CF)C1=O: 20.4
C=CC/C(O)=C/C(=O)CCF: 91.5
O=C(/C=C(\O)C1CC1)CCF: 113.6
COC[C@H](F)Cc1ccco1: 139.1
O=C1[C@H](CF)CC[C@@H]1[C@H]1CO1: 144.2

## C15H23BN2O3 (±1.3 kJ/mol)

CC(C)O[C@]12CC[C@H](B(O)O)N[C@H]1Cc1cnccc1C2: 0.0
CC(C)O[C@]12CC[C@H](B(O)O)N[C@@H]1Cc1cnccc1C2: 1.4
CC(C)O[C@]12CC[C@@H](B(O)O)N[C@H]1Cc1cnccc1C2: 22.0

## C6H6F3NO2 (±0.9 kJ/mol)

O=[N+]([O-])/C=C/[C@H]1C[C@@H]1C(F)(F)F: 0.0
O=[N+]([O-])/C=C/[C@H]1C[C@H]1C(F)(F)F: 1.7
O=[N+]([O-])/C=C\[C@H]1C[C@@H]1C(F)(F)F: 3.2
O=[N+]([O-])/C=C\[C@H]1C[C@H]1C(F)(F)F: 8.7

## C14H14O (±1 kJ/mol)

C=CO[C@H](/C=C\C#CC)c1ccccc1: 0.0
C=CO[C@H](/C=C/C#CC)c1ccccc1: 4.7

## C5H9NO2 (±1.5 kJ/mol)

CC[C@H](C=O)C(N)=O: 0.0
C=CCOCC(N)=O: 92.6
O=C[C@H]1N[C@@H]1CCO: 171.7
NCC(=O)C[C@H]1CO1: 174.4
O=N[C@H](O)CC1CC1: 332.0
O=[N+]([O-])CCC1CC1: 364.3